Geometry, calculated (gas phase, Å, at the energy minimum)

38
C11H18BN5O3
O -5.034 2.592 1.008
C 0.299 -0.196 0.319
B -4.401 2.990 -0.138
H 2.783 0.727 1.063
N -1.238 2.131 -2.002
H 3.344 -3.206 0.211
H 0.609 -2.604 1.400
C -3.060 2.431 -0.646
C 2.689 -3.128 1.082
O 2.304 -0.941 -0.827
C 3.422 -2.359 2.172
C 0.964 -2.873 -0.736
H 2.812 -2.312 3.080
H 0.778 0.835 -1.460
N 1.690 -1.961 -1.659
N 3.729 -0.989 1.777
O -5.006 3.968 -0.879
H -5.837 4.247 -0.489
C 1.608 -0.937 0.418
C 1.394 -2.433 0.661
C 2.521 -0.260 1.444
H 4.351 -2.862 2.436
H -0.114 -2.777 -0.869
H 1.259 -3.901 -0.941
H 4.329 -1.009 0.961
C -2.163 1.582 -0.026
H 0.991 -1.439 -2.179
C 0.058 0.660 -0.674
H -2.224 3.866 -3.532
H -3.620 4.157 -2.621
H -4.587 1.885 1.471
C -2.410 2.731 -1.885
H 1.943 -0.112 2.360
N -1.101 1.420 -0.840
H 2.462 -4.145 1.408
H -0.428 -0.370 1.105
H -2.195 1.103 0.939
N -2.921 3.494 -2.910

Structure: Nc1nn(/C=C/[C@@]23CNCC[C@@H]2CNO3)cc1B(O)O

38
C11H18BN5O3
H -1.994 0.701 -1.063
H -1.248 4.337 -0.855
H -1.218 0.424 0.513
N 1.060 -0.678 1.506
N 0.541 -2.321 4.499
H 2.545 0.735 1.424
H 0.720 -1.613 5.189
H 2.014 1.795 -0.572
H 0.124 -1.756 -0.039
H -2.063 3.137 -1.869
C 0.309 -1.688 1.020
C -0.065 -2.496 2.078
C 1.344 0.999 -0.277
H -0.805 1.390 -2.915
H -1.856 -5.078 3.153
O -1.405 -4.374 0.937
H 1.210 1.188 -4.257
O -1.318 -4.293 3.271
C -1.189 3.313 -1.221
C 0.553 -1.862 3.201
C -1.163 1.001 -0.408
O 0.179 -0.554 -1.745
N 1.021 -0.457 -2.961
N 1.232 -0.780 2.865
H 0.018 3.721 -2.964
H 0.354 -0.764 -3.663
C 0.074 3.114 -2.060
C 0.131 1.639 -2.399
H 0.949 3.433 -1.494
H -1.086 -3.973 0.128
H -0.234 -2.926 4.713
C 0.141 0.750 -1.159
N -1.167 2.421 -0.068
B -0.945 -3.754 2.068
H 2.231 1.262 -2.809
C 1.690 0.391 0.862
C 1.247 0.988 -3.188
H -1.929 2.628 0.559

Structure: Nc1nn(/C=C\[C@@]23CNCC[C@H]2CNO3)cc1B(O)O

28
C7H14N6S
H 0.674 3.230 -2.085
H 0.688 2.852 0.230
C -0.399 1.522 -2.774
N -0.506 0.070 -2.753
H 0.325 -0.335 -3.164
H 1.609 1.745 -1.985
C -0.679 -0.503 -1.438
H -0.171 1.812 -3.799
H 1.340 -0.132 4.033
H -1.557 -0.036 -0.977
C 0.568 0.730 0.304
N 1.186 -2.148 3.897
C 0.616 2.170 -1.826
H -1.822 -2.153 1.036
N -1.027 -2.730 1.267
H -0.888 -1.565 -1.549
N 0.921 -0.900 3.538
N 0.499 -0.382 -0.582
H -0.863 2.233 -0.281
H 1.569 0.763 0.731
H -1.312 -3.667 1.507
H -1.388 1.931 -2.545
C 0.216 2.063 -0.355
H 0.701 -1.249 -0.104
C -0.235 -2.170 2.259
N 0.487 -2.936 3.113
S -0.575 0.620 1.793
C 0.025 -0.837 2.509

Structure: Nc1nn[nH]c1S[C@@H]1CCCNCN1

9
CH3N5
N 0.452 1.675 0.144
C 0.141 0.341 0.096
N 0.216 -0.469 1.180
N -0.321 -1.543 -0.533
H 0.352 2.073 1.063
N -0.200 -0.305 -1.011
N -0.084 -1.671 0.749
H 0.020 2.224 -0.578
H -0.575 -2.325 -1.111

Structure: Nc1nn[nH]n1

27
C11H7F3N4O2
H -2.893 1.693 -3.621
N -0.811 1.186 0.127
C 1.057 -0.953 4.527
O -1.102 0.142 -3.749
C -0.924 0.449 -2.429
C 2.282 -0.701 3.912
C -0.078 -0.567 2.437
C 2.327 -0.391 2.562
C -1.912 1.311 -1.881
C 0.076 0.401 -0.441
F 1.024 -0.105 -4.382
H 3.267 -0.206 2.062
C 1.278 -0.029 0.364
N -1.825 1.667 -0.613
C -0.176 -0.650 -4.387
O 2.340 -0.120 -0.214
N -2.965 1.739 -2.622
H -0.996 -0.507 1.873
C 1.147 -0.316 1.817
F -0.111 -1.855 -3.858
N 0.065 0.002 -1.739
C -0.118 -0.890 3.788
H 1.021 -1.197 5.579
H -1.068 -1.088 4.264
F -0.592 -0.754 -5.636
H -3.507 2.487 -2.226
H 3.196 -0.750 4.486

Structure: Nc1nnc(C(=O)c2ccccc2)nc1OC(F)(F)F

13
C3H4Cl2N4
N 1.254 1.945 1.270
C -0.843 -1.696 -1.181
H 0.983 2.357 2.149
H 1.363 2.655 0.563
Cl -1.370 -0.911 -2.688
H 1.185 0.301 -0.939
H -1.654 -2.322 -0.830
N -1.179 -0.567 0.970
Cl 0.558 -2.741 -1.513
N 0.471 0.237 -0.236
C 0.369 0.944 0.922
N -0.612 0.494 1.659
C -0.525 -0.695 -0.146

Structure: Nc1nnc(C(Cl)Cl)[nH]1